Reaction energies (calculated, gas phase, 298.15 K, ±0.8 kcal/mol)

reaction: heat of reaction (kcal/mol)
- CC(CC(=O)O)OC(=O)CS(C)(=O)=O + C = CC(=O)OC(C)CC(=O)O + CS(C)(=O)=O: 0.5
- CC(CC(=O)O)OC(=O)CS(C)(=O)=O + C = CCC(=O)O + CCOC(=O)CS(C)(=O)=O: 5.7
- CC(CC(=O)O)OC(=O)CS(C)(=O)=O + CO = COC(=O)CC(C)OC(=O)CS(C)(=O)=O + O: -5.1
- CC(CC(=O)O)OC(=O)CS(C)(=O)=O + O = CC(O)CC(=O)O + CS(=O)(=O)CC(=O)O: 3.3
- CC(CC(=O)O)OC(=O)CS(C)(=O)=O + ClCl = CC(CC(=O)O)OC(=O)C(Cl)S(C)(=O)=O + Cl: -23.0
- CC(CC(=O)O)OC(=O)CS(C)(=O)=O + ClCl = CS(=O)(=O)CC(=O)OC(CCl)CC(=O)O + Cl: -26.5
- CC(CC(=O)O)OC(=O)CS(C)(=O)=O + CN = CNC(=O)CC(C)OC(=O)CS(C)(=O)=O + O: -6.8
- CC(CC(=O)O)OC(=O)CS(C)(=O)=O = CC(C)OC(=O)CS(C)(=O)=O + O=C=O: -7.5